# Bond lengths and angles of CCOc1cncn1C(N)=O, computed (isolated molecules, atoms numbered as in the SMILES, hydrogens last)

bond: length (Å)
C1-C2: 1.506
C2-O3: 1.432
O3-C4: 1.348
C4:C5: 1.361
C5:N6: 1.389
N6:C7: 1.298
C7:N8: 1.383
N8-C9: 1.420
C9-N10: 1.347
C9=O11: 1.208
N8:C4: 1.387
C1-H12: 1.088
C1-H13: 1.088
C1-H14: 1.088
C2-H15: 1.092
C2-H16: 1.092
C5-H17: 1.074
C7-H18: 1.074
N10-H19: 1.004
N10-H20: 1.002

angle: value (degrees)
C1-C2-O3: 107.7
C2-O3-C4: 113.5
O3-C4-C5: 133.5
O3-C4-N8: 119.7
C5-C4-N8: 106.8
C4-C5-N6: 109.6
C5-N6-C7: 106.0
N6-C7-N8: 112.3
C7-N8-C9: 122.5
C7-N8-C4: 105.4
C9-N8-C4: 132.2
N8-C9-N10: 114.8
N8-C9-O11: 120.1
N10-C9-O11: 125.1